Computed bond strengths of COCNC(=O)OC[N+](=O)[O-] (gas phase, 298.15 K, from a machine-learned potential, ±0.5 kcal/mol)

bond	radicals formed	bond dissociation enthalpy (kcal/mol)
N-H	COC[N]C(=O)OC[N+](=O)[O-] + [H]	111.2
C-N	COC[NH] + O=[C]OC[N+](=O)[O-]	107.8
C-O	COCN[C]=O + [O]C[N+](=O)[O-]	100.1
C-H	COCNC(=O)O[CH][N+](=O)[O-] + [H]	99.6
C-N	[CH2]OC + [NH]C(=O)OC[N+](=O)[O-]	99.5
C-H	[CH2]OCNC(=O)OC[N+](=O)[O-] + [H]	97.8
C-H	CO[CH]NC(=O)OC[N+](=O)[O-] + [H]	96.5
C-O	COCNC([O])=O + [CH2][N+](=O)[O-]	89.2
C-O	[CH3] + [O]CNC(=O)OC[N+](=O)[O-]	85.8
C-O	C[O] + [CH2]NC(=O)OC[N+](=O)[O-]	84.6
C-N	[CH2]OC(=O)NCOC + O=[N+][O-]	60.1